Computed conformers (gas phase, atoms numbered as in the SMILES, hydrogens last, from a machine-learned potential, ±0.4 kJ/mol):

**FC(F)(F)[C@H]1CN[C@@H]2CNO[C@H]2C1**

conformer: shape, relative energy (kJ/mol)
- 1: F1-C2-C5-C6 -63°; C2 on C5 equatorial; C9 on C8 equatorial; O11 on C12 equatorial, 0.00
- 2: F1-C2-C5-C6 56°, 22.79

**FC(F)(F)[C@H]1CN[C@@H]2CNO[C@@H]2C1**

- 1: F1-C2-C5-C6 -60°; C2 on C5 equatorial; C9 on C8 equatorial; O11 on C12 axial, 0.00
- 2: F1-C2-C5-C6 -59°; C2 on C5 equatorial; C9 on C8 equatorial; O11 on C12 axial, 0.33
- 3: F1-C2-C5-C6 175°, 7.90
- 4: F1-C2-C5-C6 59°, 12.17

**ONc1ncc2c(NO)scc2n1**

- 1: H14-O1-N2-C3 -7°; O1-N2-C3-N4 -167°; C6-C7-N8-O9 -174°; C7-N8-O9-H18 -118°; hydrogen bond O1-H···N13 1.93 Å, 0.00
- 2: H14-O1-N2-C3 9°; O1-N2-C3-N4 166°; C6-C7-N8-O9 -95°; C7-N8-O9-H18 122°; hydrogen bond O1-H···N13 1.94 Å, 1.93
- 3: H14-O1-N2-C3 -8°; O1-N2-C3-N4 -166°; C6-C7-N8-O9 -62°; C7-N8-O9-H18 -51°; hydrogen bond O1-H···N13 1.94 Å, 10.10
- 4: H14-O1-N2-C3 -97°; O1-N2-C3-N4 45°; C6-C7-N8-O9 -172°; C7-N8-O9-H18 -119°, 11.95

**C=C[C@H](N=C=O)[C@H]1CO1**

- 1: C1-C2-C3-N4 2°; C2-C3-N4-C5 -177°; C2-C3-C7-C8 94°, 0.00
- 2: C1-C2-C3-N4 -130°; C2-C3-N4-C5 -176°; C2-C3-C7-C8 91°, 1.50
- 3: C1-C2-C3-N4 3°; C2-C3-N4-C5 -77°; C2-C3-C7-C8 -143°, 2.20
- 4: C1-C2-C3-N4 -116°; C2-C3-N4-C5 -55°; C2-C3-C7-C8 -23°, 4.55

**C=C[C@H](N=C=O)[C@@H]1CO1**

- 1: C1-C2-C3-N4 -118°; C2-C3-N4-C5 -59°; C2-C3-C7-C8 145°, 0.00
- 2: C1-C2-C3-N4 3°; C2-C3-N4-C5 -180°; C2-C3-C7-C8 -96°, 0.67
- 3: C1-C2-C3-N4 113°; C2-C3-N4-C5 -60°; C2-C3-C7-C8 148°, 2.17
- 4: C1-C2-C3-N4 -1°; C2-C3-N4-C5 -71°; C2-C3-C7-C8 31°, 2.40

**C[C@H](c1ncncn1)c1sccc1[N+](=O)[O-]**

- 1: C1-C2-C3-N4 -160°; C1-C2-C9-S10 -106°; C12-C13-N14-O15 -1°, 0.00
- 2: C1-C2-C3-N4 -53°; C1-C2-C9-S10 89°; C12-C13-N14-O15 -165°, 0.49